# Conformers, computed (isolated molecules, atoms numbered as in the SMILES, hydrogens last, from a machine-learned potential, ±0.004 eV)

## CC(=O)C[C@H]1C[C@@H]1CN

| conformer | shape | ΔE (eV) |
| --- | --- | --- |
| 1 | C1-C2-C4-C5 179°; C2-C4-C5-C6 -155°; C6-C7-C8-N9 -150°; C7-C8-N9-H21 45° | 0.000 |
| 2 | C1-C2-C4-C5 -176°; C2-C4-C5-C6 -156°; C6-C7-C8-N9 -151°; C7-C8-N9-H21 44° | 0.002 |
| 3 | C1-C2-C4-C5 -53°; C2-C4-C5-C6 -141°; C6-C7-C8-N9 -147°; C7-C8-N9-H21 -63° | 0.045 |
| 4 | C1-C2-C4-C5 -174°; C2-C4-C5-C6 89°; C6-C7-C8-N9 -154°; C7-C8-N9-H21 -179° | 0.070 |
| 5 | C1-C2-C4-C5 -173°; C2-C4-C5-C6 88°; C6-C7-C8-N9 86°; C7-C8-N9-H21 -61° | 0.075 |

## CC(=O)C[C@H]1C[C@@H]1Cl

| conformer | shape | ΔE (eV) |
| --- | --- | --- |
| 1 | C1-C2-C4-C5 -177°; C2-C4-C5-C6 87° | 0.000 |
| 2 | C1-C2-C4-C5 57°; C2-C4-C5-C6 -159° | 0.004 |
| 3 | C1-C2-C4-C5 70°; C2-C4-C5-C6 74° | 0.014 |
| 4 | C1-C2-C4-C5 -179°; C2-C4-C5-C6 -157° | 0.015 |
| 5 | C1-C2-C4-C5 173°; C2-C4-C5-C6 -35° | 0.021 |